# Effects of one substituent, calculated (gas phase, 298.15 K, from a machine-learned potential, ±0.5 kcal/mol)

## Bond dissociation enthalpy

substituent: molecule | product | bond dissociation enthalpy (kcal/mol)
dihydroxyboryl: C=C(C)C(O)C(=O)CB(O)O | C=C(C)[C](O)C(=O)CB(O)O + [H] | 73.0
hydroxy: C=C(C)C(O)C(=O)CO | C=C(C)[C](O)C(=O)CO + [H] | 74.2
nitro: C=C(C)C(O)C(=O)C[N+](=O)[O-] | C=C(C)[C](O)C(=O)C[N+](=O)[O-] + [H] | 74.8
H: C=C(C)C(O)C(C)=O | C=C(C)[C](O)C(C)=O + [H] | 75.1
ethyl: C=C(C)C(O)C(=O)CCC | C=C(C)[C](O)C(=O)CCC + [H] | 75.3
4-(trifluoromethyl)phenyl: C=C(C)C(O)C(=O)Cc1ccc(C(F)(F)F)cc1 | C=C(C)[C](O)C(=O)Cc1ccc(C(F)(F)F)cc1 + [H] | 75.3
cyclopropyl: C=C(C)C(O)C(=O)CC1CC1 | C=C(C)[C](O)C(=O)CC1CC1 + [H] | 75.6
carboxymethyl: C=C(C)C(O)C(=O)CCC(=O)O | C=C(C)[C](O)C(=O)CCC(=O)O + [H] | 75.7
fluoromethyl: C=C(C)C(O)C(=O)CCF | C=C(C)[C](O)C(=O)CCF + [H] | 75.7
4-chlorophenyl: C=C(C)C(O)C(=O)Cc1ccc(Cl)cc1 | C=C(C)[C](O)C(=O)Cc1ccc(Cl)cc1 + [H] | 76.0
methyl: C=C(C)C(O)C(=O)CC | C=C(C)[C](O)C(=O)CC + [H] | 76.4

propargyl: C#CCCN(C=O)Cc1ccco1 | C#CCC[N]Cc1ccco1 + [CH]=O | 94.7
isopropyl: CC(C)CN(C=O)Cc1ccco1 | CC(C)C[N]Cc1ccco1 + [CH]=O | 94.8
H: CN(C=O)Cc1ccco1 | C[N]Cc1ccco1 + [CH]=O | 94.9
isopropenyl: C=C(C)CN(C=O)Cc1ccco1 | C=C(C)C[N]Cc1ccco1 + [CH]=O | 95.5
hydroxy: O=CN(CO)Cc1ccco1 | [CH]=O + OC[N]Cc1ccco1 | 95.9
vinyl: C=CCN(C=O)Cc1ccco1 | C=CC[N]Cc1ccco1 + [CH]=O | 95.9

## Proton affinity

substituent: molecule | product | proton affinity (kcal/mol)
cyano: N#CCC(=O)NCc1ccccc1 | N#CCC(=[OH+])NCc1ccccc1 | 203.4
sulfooxy: O=C(COS(=O)(=O)O)NCc1ccccc1 | O=S(=O)(O)OCC(=[OH+])NCc1ccccc1 | 207.8
nitrooxy: O=C(CO[N+](=O)[O-])NCc1ccccc1 | O=[N+]([O-])OCC(=[OH+])NCc1ccccc1 | 209.5
chloro: O=C(CCl)NCc1ccccc1 | [OH+]=C(CCl)NCc1ccccc1 | 209.7
bromo: O=C(CBr)NCc1ccccc1 | [OH+]=C(CBr)NCc1ccccc1 | 210.6
fluoro: O=C(CF)NCc1ccccc1 | [OH+]=C(CF)NCc1ccccc1 | 211.6
peroxycarboxy: O=C(CC(=O)OO)NCc1ccccc1 | O=C(CC(=[OH+])NCc1ccccc1)OO | 213.0
formyl: O=CCC(=O)NCc1ccccc1 | O=CCC(=[OH+])NCc1ccccc1 | 217.1
carboxy: O=C(O)CC(=O)NCc1ccccc1 | O=C(O)CC(=[OH+])NCc1ccccc1 | 218.5
vinyl: C=CCC(=O)NCc1ccccc1 | C=CCC(=[OH+])NCc1ccccc1 | 219.0
azidocarbonyl: [N-]=[N+]=NC(=O)CC(=O)NCc1ccccc1 | [N-]=[N+]=NC(=O)CC(=[OH+])NCc1ccccc1 | 219.0
methoxy: COCC(=O)NCc1ccccc1 | COCC(=[OH+])NCc1ccccc1 | 219.5
benzyl: O=C(CCc1ccccc1)NCc1ccccc1 | [OH+]=C(CCc1ccccc1)NCc1ccccc1 | 220.6
dimethoxyphosphoryl: COP(=O)(CC(=O)NCc1ccccc1)OC | COP(=O)(CC(=[OH+])NCc1ccccc1)OC | 221.0
methoxycarbonyl: COC(=O)CC(=O)NCc1ccccc1 | COC(=O)CC(=[OH+])NCc1ccccc1 | 221.1
cyclopropyl: O=C(CC1CC1)NCc1ccccc1 | [OH+]=C(CC1CC1)NCc1ccccc1 | 221.2
phenyl: O=C(Cc1ccccc1)NCc1ccccc1 | [OH+]=C(Cc1ccccc1)NCc1ccccc1 | 221.7
amino: NCC(=O)NCc1ccccc1 | NCC(=[OH+])NCc1ccccc1 | 223.0
carbamoyl: NC(=O)CC(=O)NCc1ccccc1 | NC(=O)CC(=[OH+])NCc1ccccc1 | 223.8
acetamido: CC(=O)NCC(=O)NCc1ccccc1 | CC(=O)NCC(=[OH+])NCc1ccccc1 | 224.2